Heats of reaction (computed, isolated molecules, 298.15 K, machine-learned potential, ±0.03 eV)

reaction	type	ΔH (eV)
Oc1nc(Cc2ccccc2)co1 + ClCl (chlorine) → Oc1nc(C(Cl)c2ccccc2)co1 + Cl (hydrogen chloride)	chlorination of a saturated carbon	-1.176
Oc1nc(F)co1 + ClCl (chlorine) → Oc1nc(F)c(Cl)o1 + Cl (hydrogen chloride)	chlorination of the aromatic ring	-1.009